## Calculated conformers of CSC(=C=O)Cc1ccc([N+](=O)[O-])cc1 (gas phase, atoms numbered as in the SMILES, hydrogens last, ±0.4 kJ/mol)

conformer  shape                                                                      energy above the lowest (kJ/mol)
1          C1-S2-C3-C4 93°; S2-C3-C6-C7 63°; C3-C6-C7-C8 -99°; C9-C10-N11-O12 1°      0.0
2          C1-S2-C3-C4 -99°; S2-C3-C6-C7 176°; C3-C6-C7-C8 -82°; C9-C10-N11-O12 180°  4.3
3          C1-S2-C3-C4 100°; S2-C3-C6-C7 -62°; C3-C6-C7-C8 99°; C9-C10-N11-O12 0°     4.5
4          C1-S2-C3-C4 -100°; S2-C3-C6-C7 65°; C3-C6-C7-C8 -94°; C9-C10-N11-O12 0°    4.5